**Bond dissociation enthalpies of N#Cc1cscc1C(N)=O (calculated, isolated molecules, 298.15 K, from a machine-learned potential, ±2 kJ/mol)**

bond	radicals formed	bond dissociation enthalpy (kJ/mol)
C-C	[C]#N + NC(=O)c1[c]csc1	566
C-C	N#Cc1[c]csc1 + N[C]=O	441
C-N	N#Cc1cscc1[C]=O + [NH2]	425
C-H	N#Cc1[c]scc1C(N)=O + [H]	499
C-H	N#Cc1cs[c]c1C(N)=O + [H]	505
N-H	N#Cc1cscc1C([NH])=O + [H]	476